Isomers, calculated (isolated molecules, 298.15 K, machine-learned potential, ±1.1 kJ/mol)

C11H14N2O2

isomer: relative enthalpy (kJ/mol)
NCC(=O)/C=C\[C@H](O)c1ccc(N)cc1: 6
NCC(=O)/C=C/[C@H](O)c1ccc(N)cc1: 0

C10H6BrFN4O3

Cc1ccc(Br)c(C(=O)O/N=C(/F)c2nnno2)c1: 11
Cc1ccc(Br)c(C(=O)O/N=C(\F)c2nnno2)c1: 0

C16H17N

CC(C)[C@@H]1C=C[C@@H](c2ccc(C#N)cc2)C=C1: 1
CC(C)[C@@H]1C=C[C@H](c2ccc(C#N)cc2)C=C1: 0

C5H11NO2

NC[C@H]1CO[C@H](O)C1: 0
NC[C@H]1CO[C@@H](O)C1: 0